# Vibrations, computed (gas phase, harmonic)

## O=C(N[C@@H]1NCC[C@@H]1C(=O)c1nccnc1S)N[C@@H]1C[C@H]1F, C13H16FN5O2S

Harmonic vibrations (cm^-1): 16, 22, 36, 43, 55, 67, 89, 101, 107, 116, 140, 174, 205, 228, 240, 280, 316, 322, 351, 371, 390, 402, 419, 426, 431, 458, 460, 513, 532, 542, 605, 631, 648, 657, 673, 741, 757, 778, 811, 818, 829, 851, 868, 875, 895, 920, 938, 946, 970, 987, 990, 1011, 1022, 1038, 1054, 1063, 1078, 1102, 1116, 1125, 1126, 1159, 1163, 1179, 1191, 1217, 1228, 1244, 1246, 1250, 1266, 1280, 1295, 1307, 1312, 1350, 1369, 1387, 1396, 1411, 1420, 1450, 1460, 1461, 1502, 1512, 1538, 1553, 1576, 1587, 1711, 1750, 2671, 2987, 3082, 3093, 3127, 3131, 3140, 3146, 3157, 3180, 3198, 3199, 3257, 3550, 3606, 3642
Zero-point energy: 776 kJ/mol
Entropy at 298.15 K (vibrations below 60 cm^-1 counted as 60): 623.2 J/(mol K)
Rotational constants (GHz): 0.381, 0.223, 0.173

## O=C(N[C@@H]1NCC[C@@H]1C(=O)c1nccnc1S)N[C@H]1C[C@@H]1F, C13H16FN5O2S

Harmonic vibrations (cm^-1): 26, 30, 43, 50, 52, 82, 86, 94, 105, 128, 154, 180, 194, 237, 246, 273, 301, 309, 343, 354, 380, 388, 412, 434, 443, 457, 465, 502, 506, 538, 567, 598, 606, 651, 715, 750, 761, 777, 803, 811, 829, 862, 873, 904, 907, 920, 959, 961, 965, 985, 987, 988, 1038, 1040, 1054, 1072, 1081, 1106, 1111, 1122, 1140, 1143, 1165, 1180, 1195, 1202, 1218, 1229, 1237, 1243, 1260, 1271, 1290, 1307, 1327, 1342, 1378, 1386, 1390, 1417, 1430, 1450, 1470, 1499, 1502, 1505, 1534, 1550, 1576, 1589, 1746, 1754, 2674, 2986, 3075, 3084, 3095, 3098, 3134, 3141, 3163, 3186, 3197, 3205, 3262, 3568, 3573, 3626
Zero-point energy: 775 kJ/mol
Entropy at 298.15 K (vibrations below 60 cm^-1 counted as 60): 623.2 J/(mol K)
Rotational constants (GHz): 0.385, 0.205, 0.176

## O=C(N[C@@H]1C[C@@H]1O[C@@H]1CNCOC1)c1nccc2ccncc12, C16H18N4O3

Harmonic vibrations (cm^-1): 8, 19, 42, 47, 63, 75, 93, 123, 170, 175, 216, 225, 258, 268, 297, 322, 348, 357, 387, 401, 409, 457, 465, 470, 478, 527, 529, 536, 576, 592, 646, 656, 679, 704, 777, 788, 799, 802, 804, 816, 838, 847, 872, 875, 905, 914, 925, 945, 974, 990, 1003, 1008, 1016, 1040, 1044, 1061, 1073, 1088, 1100, 1110, 1118, 1125, 1157, 1161, 1177, 1182, 1199, 1213, 1221, 1236, 1250, 1261, 1272, 1308, 1316, 1336, 1339, 1342, 1359, 1375, 1385, 1397, 1404, 1412, 1415, 1432, 1443, 1472, 1491, 1493, 1502, 1505, 1515, 1528, 1562, 1589, 1626, 1662, 1729, 2985, 3008, 3036, 3051, 3098, 3110, 3136, 3139, 3148, 3182, 3187, 3192, 3200, 3204, 3240, 3245, 3522, 3604
Zero-point energy: 878 kJ/mol
Entropy at 298.15 K (vibrations below 60 cm^-1 counted as 60): 594.3 J/(mol K)
Rotational constants (GHz): 0.389, 0.180, 0.155

## O=C(N[C@@H]1C[C@@H]1O[C@H]1CNCOC1)c1nccc2ccncc12, C16H18N4O3

Harmonic vibrations (cm^-1): 11, 29, 38, 56, 69, 96, 104, 128, 145, 174, 201, 227, 251, 282, 289, 298, 358, 365, 389, 408, 434, 456, 468, 481, 514, 529, 529, 579, 581, 632, 637, 672, 695, 758, 775, 790, 793, 802, 817, 827, 838, 849, 852, 874, 900, 909, 921, 925, 965, 972, 988, 1006, 1007, 1016, 1029, 1045, 1060, 1071, 1090, 1099, 1110, 1126, 1138, 1154, 1181, 1196, 1199, 1208, 1222, 1243, 1250, 1254, 1268, 1306, 1326, 1337, 1344, 1357, 1360, 1373, 1378, 1388, 1408, 1413, 1421, 1426, 1444, 1471, 1477, 1488, 1491, 1505, 1528, 1529, 1571, 1590, 1627, 1662, 1731, 2978, 2990, 2992, 3024, 3101, 3122, 3130, 3132, 3147, 3182, 3186, 3200, 3204, 3211, 3232, 3247, 3514, 3588
Zero-point energy: 878 kJ/mol
Entropy at 298.15 K (vibrations below 60 cm^-1 counted as 60): 590.7 J/(mol K)
Rotational constants (GHz): 0.507, 0.158, 0.129

## O=C(N[C@@H]1C[C@H]1O[C@@H]1CNCOC1)c1nccc2ccncc12, C16H18N4O3

Harmonic vibrations (cm^-1): 11, 19, 35, 63, 79, 95, 106, 132, 152, 171, 215, 221, 241, 258, 301, 340, 365, 384, 393, 408, 442, 451, 463, 471, 503, 511, 530, 541, 581, 595, 658, 694, 706, 753, 771, 802, 806, 814, 821, 832, 838, 852, 865, 875, 896, 907, 923, 960, 973, 986, 990, 993, 1007, 1014, 1024, 1039, 1057, 1070, 1094, 1100, 1107, 1123, 1139, 1146, 1171, 1185, 1207, 1217, 1231, 1243, 1248, 1262, 1288, 1315, 1328, 1337, 1340, 1345, 1364, 1372, 1380, 1399, 1402, 1408, 1420, 1430, 1440, 1472, 1478, 1490, 1499, 1506, 1529, 1552, 1587, 1593, 1626, 1661, 1732, 2968, 2990, 3019, 3060, 3097, 3102, 3136, 3150, 3182, 3184, 3187, 3192, 3200, 3204, 3245, 3250, 3523, 3551
Zero-point energy: 879 kJ/mol
Entropy at 298.15 K (vibrations below 60 cm^-1 counted as 60): 587.9 J/(mol K)
Rotational constants (GHz): 0.537, 0.151, 0.130

## O=C(N[C@@H]1C[C@H]1O[C@H]1CNCOC1)c1nccc2ccncc12, C16H18N4O3

Harmonic vibrations (cm^-1): 11, 27, 32, 50, 57, 70, 97, 123, 152, 171, 211, 228, 243, 256, 315, 328, 354, 359, 388, 390, 421, 450, 466, 468, 474, 516, 530, 532, 547, 585, 628, 651, 664, 700, 776, 797, 802, 804, 815, 835, 842, 856, 876, 902, 912, 922, 944, 974, 978, 990, 1002, 1008, 1012, 1035, 1048, 1056, 1076, 1090, 1097, 1101, 1115, 1127, 1152, 1164, 1185, 1190, 1208, 1212, 1232, 1236, 1246, 1255, 1268, 1309, 1313, 1333, 1339, 1340, 1352, 1366, 1379, 1396, 1400, 1412, 1422, 1434, 1441, 1472, 1488, 1501, 1503, 1503, 1514, 1528, 1552, 1589, 1626, 1662, 1731, 2989, 3006, 3028, 3042, 3114, 3116, 3138, 3144, 3152, 3154, 3183, 3187, 3200, 3205, 3242, 3252, 3526, 3594
Zero-point energy: 878 kJ/mol
Entropy at 298.15 K (vibrations below 60 cm^-1 counted as 60): 598.5 J/(mol K)
Rotational constants (GHz): 0.458, 0.137, 0.109